Calculated tautomers (isolated molecules, 298.15 K, from a machine-learned potential, ±1.9 kJ/mol):

tautomer A	tautomer B	ΔH (A to B) (kJ/mol)	ΔG (A to B) (kJ/mol)	B at equilibrium (%)
C=C(N)C(O)OCN(C)C	CC(N)C(=O)OCN(C)C	-96	-98	>99
CC(=N)C(O)OCN(C)C	CC(N)C(=O)OCN(C)C	-74	-76	>99
CC(N)=C(O)OCN(C)C	CC(N)C(=O)OCN(C)C	-95	-97	>99
CC(C)(C)c1ccc2[nH]c(C3CC3)nc2c1	CC(C)(C)c1ccc2nc(C3CC3)[nH]c2c1	0	0	49
COC(=O)C=C(O)C(N)O	COC(=O)CC(O)C(N)=O	-76	-78	>99
COC(O)=CC(O)C(=N)O	COC(=O)CC(O)C(N)=O	-160	-163	>99
COC(=O)CC(O)=C(N)O	COC(=O)CC(O)C(N)=O	-100	-100	>99
COC(O)=CC(O)=C(N)O	COC(=O)CC(O)C(N)=O	-197	-196	>99
CCC1=CC(=Cc2ccccc2)NC=C1	CCc1ccnc(Cc2ccccc2)c1	-73	-73	>99
O=C1C=CC=C(OCCc2ccccc2)C1	Oc1cccc(OCCc2ccccc2)c1	-59	-57	>99